Calculated bond dissociation enthalpy by substituent (gas phase, 298.15 K, from a machine-learned potential, ±2 kJ/mol)

substituent	molecule	product	bond dissociation enthalpy (kJ/mol)
methyl	CC(O)C(=O)OCC=O	CC(O)C([O])=O + [CH2]C=O	344.4
benzyl	O=CCOC(=O)C(O)Cc1ccccc1	[CH2]C=O + [O]C(=O)C(O)Cc1ccccc1	342.8
nitro	O=CCOC(=O)C(O)[N+](=O)[O-]	[CH2]C=O + [O]C(=O)C(O)[N+](=O)[O-]	353.7
trifluoromethyl	O=CCOC(=O)C(O)C(F)(F)F	[CH2]C=O + [O]C(=O)C(O)C(F)(F)F	351.1
carboxy	O=CCOC(=O)C(O)C(=O)O	[CH2]C=O + [O]C(=O)C(O)C(=O)O	343.5
hydroxymethyl	O=CCOC(=O)C(O)CO	[CH2]C=O + [O]C(=O)C(O)CO	350.3
acetoxy	CC(=O)OC(O)C(=O)OCC=O	CC(=O)OC(O)C([O])=O + [CH2]C=O	340.3
formyl	O=CCOC(=O)C(O)C=O	[CH2]C=O + [O]C(=O)C(O)C=O	344.0
aminomethyl	NCC(O)C(=O)OCC=O	NCC(O)C([O])=O + [CH2]C=O	339.5
acetamido	CC(=O)NC(O)C(=O)OCC=O	CC(=O)NC(O)C([O])=O + [CH2]C=O	339.9
methylsulfonyl	CS(=O)(=O)C(O)C(=O)OCC=O	CS(=O)(=O)C(O)C([O])=O + [CH2]C=O	354.0
acetyl	CC(=O)C(O)C(=O)OCC=O	CC(=O)C(O)C([O])=O + [CH2]C=O	344.7
carbamoyl	NC(=O)C(O)C(=O)OCC=O	NC(=O)C(O)C([O])=O + [CH2]C=O	344.9
isopropyl	CC(C)C(O)C(=O)OCC=O	CC(C)C(O)C([O])=O + [CH2]C=O	345.4
H	O=CCOC(=O)CO	[CH2]C=O + [O]C(=O)CO	346.7
cyano	N#CC(O)C(=O)OCC=O	N#CC(O)C([O])=O + [CH2]C=O	356.3
methylthio	CSC(O)C(=O)OCC=O	CSC(O)C([O])=O + [CH2]C=O	323.3
ethyl	CCC(O)C(=O)OCC=O	CCC(O)C([O])=O + [CH2]C=O	345.1
vinyl	C=CC(O)C(=O)OCC=O	C=CC(O)C([O])=O + [CH2]C=O	346.3
methoxycarbonyl	COC(=O)C(O)C(=O)OCC=O	COC(=O)C(O)C([O])=O + [CH2]C=O	342.7